## Proton affinities (calculated, gas phase, 298.15 K, ±2 kJ/mol)

### COC(=O)CC(=O)OCS(C)(=O)=O

| ion formed | atom | proton affinity (kJ/mol) |
| --- | --- | --- |
| COC(=[OH+])CC(=O)OCS(C)(=O)=O | O | 871.4 |
| COC(=O)CC(=O)OCS(C)(=O)=[OH+] | O | 858.2 |
| COC(=O)CC(=[OH+])OCS(C)(=O)=O | O | 855.5 |
| C[OH+]C(=O)CC(=O)OCS(C)(=O)=O | O | 802.9 |

### CC(C)(C)c1cc(C(N)=O)nc(Br)n1

| ion formed | atom | proton affinity (kJ/mol) |
| --- | --- | --- |
| CC(C)(C)c1cc(C(N)=O)nc(Br)[nH+]1 | N | 898.0 |
| CC(C)(C)c1cc(C(N)=O)[nH+]c(Br)n1 | N | 894.4 |
| CC(C)(C)c1cc(C(N)=[OH+])nc(Br)n1 | O | 867.6 |